Electron affinities of radicals (calculated, isolated molecules, 298.15 K, machine-learned potential, ±0.03 eV)

| radical | anion | electron affinity (eV) |
| --- | --- | --- |
| CC(=O)Oc1c([O])cccc1C(N)=O | CC(=O)Oc1c([O-])cccc1C(N)=O | 2.946 |
| [CH2]C(=O)Oc1c(O)cccc1C(N)=O | [CH2-]C(=O)Oc1c(O)cccc1C(N)=O | 3.035 |
| CC(=O)Oc1c(O)cccc1C([NH])=O | CC(=O)Oc1c(O)cccc1C([NH-])=O | 3.319 |